**Conformers, computed (gas phase, atoms numbered as in the SMILES, hydrogens last, ±0.004 eV)**

CC(=O)N[C@H]1c2cncnc2N(C(=O)Oc2cnno2)C[C@H]1C

conformer	shape	relative energy (eV)
1	C1-C2-N4-C5 -175°; C2-N4-C5-C6 136°; C11-N12-C13-O14 161°; N12-C13-O15-C16 172°; C13-O15-C16-C17 0°	0.000
2	C1-C2-N4-C5 177°; C2-N4-C5-C6 154°; C11-N12-C13-O14 -169°; N12-C13-O15-C16 -174°; C13-O15-C16-C17 2°	0.001
3	C1-C2-N4-C5 178°; C2-N4-C5-C6 154°; C11-N12-C13-O14 -170°; N12-C13-O15-C16 -175°; C13-O15-C16-C17 1°	0.002
4	C1-C2-N4-C5 -174°; C2-N4-C5-C6 80°; C11-N12-C13-O14 -169°; N12-C13-O15-C16 -175°; C13-O15-C16-C17 -2°	0.040
5	C1-C2-N4-C5 174°; C2-N4-C5-C6 157°; C11-N12-C13-O14 10°; N12-C13-O15-C16 -176°; C13-O15-C16-C17 -6°	0.053

CC(=O)N[C@H]1c2cncnc2N(C(=O)Oc2cnno2)C[C@@H]1C

conformer	shape	relative energy (eV)
1	C1-C2-N4-C5 -179°; C2-N4-C5-C6 160°; C11-N12-C13-O14 164°; N12-C13-O15-C16 172°; C13-O15-C16-C17 0°	0.000
2	C1-C2-N4-C5 -180°; C2-N4-C5-C6 125°; C11-N12-C13-O14 -165°; N12-C13-O15-C16 -173°; C13-O15-C16-C17 3°	0.010
3	C1-C2-N4-C5 177°; C2-N4-C5-C6 127°; C11-N12-C13-O14 -168°; N12-C13-O15-C16 -175°; C13-O15-C16-C17 2°	0.010
4	C1-C2-N4-C5 -176°; C2-N4-C5-C6 92°; C11-N12-C13-O14 167°; N12-C13-O15-C16 173°; C13-O15-C16-C17 -1°	0.047
5	C1-C2-N4-C5 180°; C2-N4-C5-C6 126°; C11-N12-C13-O14 11°; N12-C13-O15-C16 -177°; C13-O15-C16-C17 -3°	0.068